## Computed reaction enthalpies from bond strengths (gas phase, 298.15 K, bond dissociation enthalpies in kcal/mol, from a machine-learned potential, ±0.6 kcal/mol)

CC(C)CCc1cccc(C(C)C)c1 + C → CC(C)C + CCc1cccc(C(C)C)c1
Broken: C-C in CC(C)CCc1cccc(C(C)C)c1 88.2, C-H in C 104.7
Formed: C-C in CC(C)C 88.2, C-H in CCc1cccc(C(C)C)c1 101.8
ΔH = 192.9 - 190.0 = 2.9 kcal/mol

CC(C)CCc1cccc(C(F)(F)F)c1 + C → CCc1cccc(C(F)(F)F)c1 + CC(C)C
Broken: C-C in CC(C)CCc1cccc(C(F)(F)F)c1 77.7, C-H in C 104.7
Formed: C-C in CCc1cccc(C(F)(F)F)c1 77.9, C-H in CC(C)C 101.8
ΔH = 182.4 - 179.7 = 2.7 kcal/mol